## Electron affinities of radicals (computed, isolated molecules, 298.15 K, ±0.4 kcal/mol)

{"radical": "C[N+](C)([O-])CC[NH]", "anion": "C[N+](C)([O-])CC[NH-]", "electron_affinity_kcal_per_mol": 31.9}
{"radical": "C[N+](C)([O-])CC[S]", "anion": "C[N+](C)([O-])CC[S-]", "electron_affinity_kcal_per_mol": 56.4}